Reaction thermochemistry (computed, gas phase, 298.15 K, ±2 to 5 kJ/mol):

reaction: type; ΔH (kJ/mol); Gibbs energy of reaction (kJ/mol)
- CCc1cc(SC)cc(O)n1 + ClCl → CCc1nc(O)cc(SC)c1Cl + Cl: chlorination of the aromatic ring; -103; -101
- O=C1OCC(CO)C1Cl → C=C1COC(=O)C1Cl + O: loss of water; 44; -2
- O=C(CC=Cc1cccc(OCn2ccnc2)c1)c1nncs1 + C → CC(=O)c1nncs1 + CC=Cc1cccc(OCn2ccnc2)c1: exchange of groups with methane; 17; -3
- C#CC1CCC(F)C1 + ClCl → C#CC1CC(F)CC1Cl + Cl: chlorination of a saturated carbon; -123; -122
- O=C(Cc1ccco1)Oc1ccccc1 + C → CC(=O)Oc1ccccc1 + Cc1ccco1: exchange of groups with methane; -1; -14
- C=C(C)C(C#N)CCc1ccccc1 + Cl → CC(CCl)C(C#N)CCc1ccccc1: addition of hydrogen chloride to the C=C bond; -57; -9
- C=CCCC(=O)NO + BrBr → O=C(CCC(Br)CBr)NO: addition of bromine to the C=C bond; -122; -74
- CC(=O)OC(O)CCCO + ClCl → CC(=O)OC(O)(Cl)CCCO + Cl: chlorination of a saturated carbon; -128; -128